## Calculated effects of one substituent (gas phase, 298.15 K, from a machine-learned potential, ±1.9 kJ/mol)

### Bond dissociation enthalpy

substituent: molecule, product, bond dissociation enthalpy (kJ/mol)
trimethylsilyl: CP(C)C(CO)C[Si](C)(C)C, CP(C)[C](CO)C[Si](C)(C)C + [H], 383.0
silyl: CP(C)C(CO)C[SiH3], CP(C)[C](CO)C[SiH3] + [H], 387.0
difluoromethyl: CP(C)C(CO)CC(F)F, CP(C)[C](CO)CC(F)F + [H], 390.1
2-thienyl: CP(C)C(CO)Cc1cccs1, CP(C)[C](CO)Cc1cccs1 + [H], 390.5
4-methylphenyl: Cc1ccc(CC(CO)P(C)C)cc1, Cc1ccc(C[C](CO)P(C)C)cc1 + [H], 393.7
H: CC(CO)P(C)C, C[C](CO)P(C)C + [H], 394.8

### Proton affinity

substituent: molecule | product | proton affinity (kJ/mol)
trifluoromethyl: CC(=O)OCC(F)(F)F | CC(=[OH+])OCC(F)(F)F | 782.8
silyl: CC(=O)OC[SiH3] | CC(=[OH+])OC[SiH3] | 827.1
methyl: ethyl acetate, CCOC(C)=O | CCOC(C)=[OH+] | 832.5
vinyl: C=CCOC(C)=O | C=CCOC(C)=[OH+] | 832.7
isopropenyl: C=C(C)COC(C)=O | C=C(C)COC(C)=[OH+] | 842.6
acetyl: CC(=O)COC(C)=O | CC(=O)COC(C)=[OH+] | 846.6
4-methoxyphenyl: COc1ccc(COC(C)=O)cc1 | COc1ccc(COC(C)=[OH+])cc1 | 861.1
methoxymethyl: COCCOC(C)=O | COCCOC(C)=[OH+] | 887.9

substituent: molecule | product | proton affinity (kJ/mol)
chloro: Sc1cncc(Cl)c1 | Sc1c[nH+]cc(Cl)c1 | 903.6
acetyl: CC(=O)c1cncc(S)c1 | CC(=O)c1c[nH+]cc(S)c1 | 913.7
carbamoyl: NC(=O)c1cncc(S)c1 | NC(=O)c1c[nH+]cc(S)c1 | 914.3
H: 3-mercaptopyridine, Sc1cccnc1 | Sc1ccc[nH+]c1 | 924.9
vinyl: C=Cc1cncc(S)c1 | C=Cc1c[nH+]cc(S)c1 | 932.7
methylthio: CSc1cncc(S)c1 | CSc1c[nH+]cc(S)c1 | 935.9
benzyl: Sc1cncc(Cc2ccccc2)c1 | Sc1c[nH+]cc(Cc2ccccc2)c1 | 948.4
aminomethyl: NCc1cncc(S)c1 | NCc1c[nH+]cc(S)c1 | 948.8